Geometry and vibrations of C=C[C@H](S)O/C=C\c1ccco1, C9H10O2S, computed (gas phase, Å, at the energy minimum)

Frequencies (harmonic, cm-1): 21, 46, 69, 96, 109, 189, 208, 242, 261, 316, 360, 411, 497, 548, 608, 612, 635, 681, 717, 741, 753, 793, 820, 879, 900, 914, 932, 950, 954, 998, 1013, 1028, 1035, 1105, 1117, 1161, 1173, 1230, 1260, 1280, 1285, 1320, 1358, 1407, 1448, 1453, 1536, 1618, 1690, 1711, 2700, 3020, 3163, 3180, 3189, 3220, 3260, 3262, 3287, 3294
Zero-point energy: 443 kJ/mol
Entropy at 298.15 K (vibrations below 60 cm^-1 counted as 60): 459.2 J/(mol K)
Rotational constants (GHz): 1.580, 0.410, 0.363

22
C=C[C@H](S)O/C=C\c1ccco1 C9H10O2S
C -0.13 -1.36 1.51
O 0.59 0.90 -0.16
C -1.36 -3.07 2.10
H -1.79 2.53 -2.64
H -1.61 -3.89 2.75
H -1.51 1.40 -1.20
H 1.70 2.59 -0.48
C 0.99 -0.47 1.72
C -1.11 -1.48 0.56
H 1.60 -0.66 2.59
H -2.76 -3.00 0.44
C -1.11 2.08 -1.93
S 2.59 1.03 -1.97
H -1.22 -0.85 -0.30
C 0.19 2.37 -1.97
O -0.28 -2.33 2.46
H 0.59 3.05 -2.71
C 1.33 0.55 0.93
H 1.80 0.25 -2.73
H 2.20 1.17 1.13
C -1.90 -2.60 0.95
C 1.21 1.79 -1.05